Proton affinities, calculated (isolated molecules, 298.15 K, ±0.02 eV)

CC(=O)c1ccncc1S:

ion formed,atom,proton affinity (eV)
CC(=O)c1cc[nH+]cc1S,N,9.503
CC(=[OH+])c1ccncc1S,O,8.675

CC(=O)NC1COC1=O:

ion formed,atom,proton affinity (eV)
CC(=[OH+])NC1COC1=O,O,8.998

CSCS(N)(=O)=O:

ion formed,atom,proton affinity (eV)
C[SH+]CS(N)(=O)=O,S,8.413
CSCS(N)(=O)=[OH+],O,8.337

O=C(OCS)c1cccc(C(F)(F)F)c1:

ion formed,atom,proton affinity (eV)
[OH+]=C(OCS)c1cccc(C(F)(F)F)c1,O,8.453
O=C(OC[SH2+])c1cccc(C(F)(F)F)c1,S,7.756
O=C([OH+]CS)c1cccc(C(F)(F)F)c1,O,7.641